Computed electron affinities of radicals (isolated molecules, 298.15 K, from a machine-learned potential, ±0.6 kcal/mol):

radical	anion	electron affinity (kcal/mol)
CC(C)OC(=O)[CH]c1ccc(Cl)cc1	CC(C)OC(=O)[CH-]c1ccc(Cl)cc1	50.3